**Computed geometry (gas phase, Å, at the energy minimum)**

C=CO[C@H](/C=C\c1cccs1)CC#N, C11H11NOS

25
C=CO[C@H](/C=C\c1cccs1)CC#N C11H11NOS
C 1.5848 -0.5588 -3.3391
C -0.7134 0.3364 1.2461
H -2.4430 -2.6437 -0.6116
C 1.4275 -0.4496 -0.8677
H -0.5487 1.4363 3.0893
H -3.1665 -1.8430 1.5417
H 1.7208 -0.8871 -4.3554
C 0.3188 2.5664 1.5592
N 1.1289 3.2816 1.1491
C 1.4433 -0.8092 0.5482
C -2.3293 -1.3919 1.0297
H -0.8727 0.5413 0.1859
H -1.0691 -1.4090 -0.6922
H 0.9474 1.6553 -0.9261
C -0.7130 1.6485 2.0332
C 1.1476 0.7490 -1.4768
C 1.2342 0.6834 -2.8929
H 1.0574 1.5227 -3.5471
H 2.2559 -1.4516 0.8668
C -1.9102 -1.8230 -0.1587
H 0.6681 -0.8052 2.4860
C 0.5363 -0.4567 1.4675
S 1.8163 -1.6512 -2.0445
H -1.6869 2.1251 1.9331
O -1.8346 -0.3661 1.7763

Rotational constants (GHz): 0.817, 0.471, 0.352

C=CO[C@H](/C=C\c1cccs1)OC(C)=O, C11H12O3S

27
C=CO[C@H](/C=C\c1cccs1)OC(C)=O C11H12O3S
S -2.7328 -2.1082 -2.0833
O -0.9536 1.6585 1.5735
H -0.0044 4.4336 0.5817
C 2.3830 -0.3160 0.8171
C -0.5515 -2.2635 -0.7624
H 2.3350 -0.6725 2.8512
H -0.0784 0.0839 0.2587
O 1.8818 0.0798 -0.3902
C 0.5943 0.6334 -0.3971
C -1.1838 -1.4633 -1.6846
H -1.0817 -0.0739 -3.3422
H 3.3882 -0.6880 0.6860
C -0.1233 2.3691 1.0713
H -3.3221 -4.1572 -0.9067
O 0.7050 1.9813 0.0740
C 0.0940 0.6735 -1.7996
H 0.4064 1.5261 -2.3870
C -2.5398 -3.4252 -1.0125
H 0.4509 -2.0766 -0.4081
H 1.1888 3.8934 1.7529
C -1.3314 -3.3837 -0.3758
H -0.5119 4.0858 2.2541
C -0.7237 -0.2428 -2.3338
C 0.1497 3.7928 1.4473
C 1.7836 -0.2919 2.0061
H -1.0073 -4.1280 0.3344
H 0.7850 0.0794 2.1752

Rotational constants (GHz): 0.899, 0.315, 0.288